**Enthalpies of isomers, computed (isolated molecules, 298.15 K)**

**C10H12N2S (±2 kJ/mol)**

{"isomer": "CCc1nc2ccc(SC)cc2[nH]1", "relative_enthalpy_kj_per_mol": 0}
{"isomer": "CCc1ccc2nc(SC)[nH]c2c1", "relative_enthalpy_kj_per_mol": 1}
{"isomer": "CSc1ccc2c(CN)c[nH]c2c1", "relative_enthalpy_kj_per_mol": 48}
{"isomer": "CN(C)c1cc2cccc(S)c2[nH]1", "relative_enthalpy_kj_per_mol": 62}
{"isomer": "N#Cc1ccc(CSCCN)cc1", "relative_enthalpy_kj_per_mol": 78}
{"isomer": "CC(C)(C)Sc1cccnc1C#N", "relative_enthalpy_kj_per_mol": 79}
{"isomer": "C1CCc2c(nnc3c2CCS3)C1", "relative_enthalpy_kj_per_mol": 97}
{"isomer": "C(=N\\c1ccccc1)/[C@@H]1CCNS1", "relative_enthalpy_kj_per_mol": 134}

**C12H16O2 (±3 kJ/mol)**

{"isomer": "COC(=O)c1cccc(C(C)(C)C)c1", "relative_enthalpy_kj_per_mol": 0}
{"isomer": "COC(=O)c1ccc(C(C)(C)C)cc1", "relative_enthalpy_kj_per_mol": 0}
{"isomer": "CC(=O)Oc1ccc(C(C)(C)C)cc1", "relative_enthalpy_kj_per_mol": 4}

**C8H15NO (±0.8 kJ/mol)**

{"isomer": "CCCC(=O)/C=C/CCN", "relative_enthalpy_kj_per_mol": 0}
{"isomer": "CCCC(=O)/C=C\\CCN", "relative_enthalpy_kj_per_mol": 6}